Vibrations, computed (isolated molecules, harmonic)

C#C[C@H]1C[C@H](Oc2nc(O)no2)[C@@H](B(O)O)CS1, C9H11BN2O5S:

Harmonic vibrations (cm^-1): 21, 35, 51, 58, 79, 124, 131, 141, 178, 210, 231, 259, 277, 297, 346, 367, 373, 387, 403, 438, 472, 483, 512, 556, 573, 592, 645, 652, 657, 666, 700, 714, 726, 765, 782, 795, 818, 855, 893, 922, 964, 1004, 1010, 1033, 1041, 1056, 1057, 1092, 1114, 1130, 1183, 1196, 1224, 1238, 1266, 1291, 1300, 1335, 1349, 1378, 1392, 1405, 1417, 1437, 1471, 1477, 1486, 1644, 1687, 2168, 3009, 3051, 3062, 3079, 3094, 3112, 3121, 3460, 3833, 3846, 3876
Zero-point energy: 5.801 eV
Entropy at 298.15 K (vibrations below 60 cm^-1 counted as 60): 552.8 J/(mol K)
Rotational constants (GHz): 0.641, 0.251, 0.226

CC(C)[C@H]1C[C@H](Cl)N[C@@H]1NC(=O)c1ccccc1, C14H19ClN2O:

Harmonic vibrations (cm^-1): 11, 25, 48, 51, 73, 90, 121, 136, 184, 223, 235, 246, 262, 286, 318, 335, 374, 386, 409, 414, 438, 474, 485, 531, 547, 572, 625, 640, 672, 692, 702, 721, 811, 826, 838, 863, 885, 924, 936, 947, 958, 976, 984, 995, 1012, 1017, 1035, 1047, 1049, 1065, 1101, 1112, 1135, 1153, 1168, 1175, 1179, 1201, 1206, 1218, 1266, 1273, 1284, 1311, 1323, 1330, 1337, 1352, 1357, 1383, 1400, 1406, 1412, 1428, 1464, 1480, 1485, 1495, 1502, 1514, 1520, 1523, 1552, 1629, 1652, 1727, 3006, 3026, 3029, 3040, 3051, 3099, 3103, 3113, 3115, 3124, 3144, 3167, 3178, 3187, 3197, 3207, 3214, 3590, 3616
Zero-point energy: 8.540 eV
Entropy at 298.15 K (vibrations below 60 cm^-1 counted as 60): 562.6 J/(mol K)
Rotational constants (GHz): 0.582, 0.216, 0.187